Bond lengths and angles of C#CCC[C@@H](Br)C(N)=O (calculated, isolated molecules, atoms numbered as in the SMILES, hydrogens last):

bond: length (Å)
- C1#C2: 1.205
- C2-C3: 1.461
- C3-C4: 1.529
- C4-C5: 1.520
- C5-Br6: 1.960
- C5-C7: 1.525
- C7-N8: 1.347
- C7=O9: 1.217

angle: value (degrees)
- C1-C2-C3: 177.8
- C2-C3-C4: 112.2
- C3-C4-C5: 113.7
- C4-C5-Br6: 110.3
- C4-C5-C7: 110.2
- Br6-C5-C7: 114.3
- C5-C7-N8: 119.0
- C5-C7-O9: 117.4
- N8-C7-O9: 123.5